A relaxed molecule: calculated positions (Å); atoms in no particular order

atom	x (Å)	y (Å)	z (Å)
C1	-0.016	-0.417	0.100
C2	-0.014	1.032	0.332
O3	-2.779	3.605	-0.832
C4	1.253	-2.489	-0.045
C5	0.083	-3.183	-0.328
H6	-2.131	-0.620	-0.273
H7	0.967	1.496	0.348
H8	-2.082	1.375	0.536
C9	-0.999	3.272	0.770
C10	2.576	-3.202	0.035
H11	2.451	-4.240	-0.283
H12	-2.040	-3.046	-0.630
H13	2.107	-0.571	0.369
O14	-1.639	5.379	-0.076
H15	0.020	3.640	0.653
H16	-1.303	3.526	1.790
C17	-1.134	-2.504	-0.398
C18	-1.184	-1.136	-0.191
C19	-1.905	4.059	-0.141
H20	0.120	-4.251	-0.503
H21	-2.273	5.813	-0.660
C22	1.191	-1.111	0.161
C23	-1.087	1.801	0.535
H24	2.940	-3.212	1.062
O25	3.597	-2.559	-0.714
H26	3.279	-2.460	-1.614

SMILES: O=C(O)C/C=C/c1cccc(CO)c1